## Calculated conformers (isolated molecules, atoms numbered as in the SMILES, hydrogens last, ±0.4 kJ/mol)

### C[C@@H]1[C@@H](S(C)(=O)=O)COCN1/C(CO)=N\[C@H]1CCNO1

conformer  shape                                                                                                                                        ΔE (kJ/mol)
1          C2-C3-S4-C5 -59°; C10-N11-C12-C13 170°; N11-C12-C13-O14 -39°; C12-C13-O14-H35 -38°; C12-N15-C16-C17 -168°; hydrogen bond O14-H···O7 1.99 Å   0.0
2          C2-C3-S4-C5 52°; C10-N11-C12-C13 24°; N11-C12-C13-O14 51°; C12-C13-O14-H35 91°; C12-N15-C16-C17 149°                                         2.6
3          C2-C3-S4-C5 -163°; C10-N11-C12-C13 -6°; N11-C12-C13-O14 -178°; C12-C13-O14-H35 -1°; C12-N15-C16-C17 -170°; hydrogen bond O14-H···N15 1.86 Å  2.6
4          C2-C3-S4-C5 64°; C10-N11-C12-C13 6°; N11-C12-C13-O14 54°; C12-C13-O14-H35 77°; C12-N15-C16-C17 -93°                                          4.1
5          C2-C3-S4-C5 -173°; C10-N11-C12-C13 -177°; N11-C12-C13-O14 44°; C12-C13-O14-H35 66°; C12-N15-C16-C17 164°                                     5.9

### C[C@@H]1[C@H](S(C)(=O)=O)COCN1/C(CO)=N/[C@@H]1CCNO1

conformer  shape                                                                                                                                       ΔE (kJ/mol)
1          C2-C3-S4-C5 159°; C10-N11-C12-C13 17°; N11-C12-C13-O14 -74°; C12-C13-O14-H35 -170°; C12-N15-C16-C17 -176°                                   0.0
2          C2-C3-S4-C5 164°; C10-N11-C12-C13 -179°; N11-C12-C13-O14 89°; C12-C13-O14-H35 70°; C12-N15-C16-C17 175°; hydrogen bond O14-H···O20 2.06 Å   2.6
3          C2-C3-S4-C5 53°; C10-N11-C12-C13 -11°; N11-C12-C13-O14 82°; C12-C13-O14-H35 73°; C12-N15-C16-C17 173°; hydrogen bond O14-H···O20 2.13 Å     3.4
4          C2-C3-S4-C5 53°; C10-N11-C12-C13 179°; N11-C12-C13-O14 -154°; C12-C13-O14-H35 -75°; C12-N15-C16-C17 169°; hydrogen bond O14-H···O20 1.87 Å  6.2
5          C2-C3-S4-C5 -155°; C10-N11-C12-C13 -17°; N11-C12-C13-O14 88°; C12-C13-O14-H35 67°; C12-N15-C16-C17 173°; hydrogen bond O14-H···O20 2.02 Å   12.6

### O=C(Nc1cccnn1)[C@@H]1CCc2c(ccc3cncnc23)C1

conformer  shape                                                ΔE (kJ/mol)
1          O1-C2-N3-C4 -3°; C2-N3-C4-C5 2°; O1-C2-C10-C11 81°   0.0
2          O1-C2-N3-C4 0°; C2-N3-C4-C5 -4°; O1-C2-C10-C11 70°   0.2
3          O1-C2-N3-C4 -4°; C2-N3-C4-C5 8°; O1-C2-C10-C11 93°   0.5
4          O1-C2-N3-C4 3°; C2-N3-C4-C5 -5°; O1-C2-C10-C11 31°   2.2
5          O1-C2-N3-C4 1°; C2-N3-C4-C5 -5°; O1-C2-C10-C11 111°  2.9

### NS(=O)(=O)[C@@H](Nc1ncn[nH]1)c1ccc2nc[nH]c2c1CO

conformer  shape                                                                                                                                                            ΔE (kJ/mol)
1          H23-N1-S2-O3 -48°; N1-S2-C5-N6 -61°; S2-C5-N6-C7 -95°; C5-N6-C7-N8 -133°; S2-C5-C12-C13 -86°; hydrogen bond N11-H···O3 1.99 Å; hydrogen bond N18-H···O22 2.08 Å  0.0
2          H23-N1-S2-O3 116°; N1-S2-C5-N6 173°; S2-C5-N6-C7 -95°; C5-N6-C7-N8 -138°; S2-C5-C12-C13 99°; hydrogen bond N6-H···O22 2.12 Å; hydrogen bond N11-H···O4 2.02 Å    12.5
3          H23-N1-S2-O3 -1°; N1-S2-C5-N6 -61°; S2-C5-N6-C7 -96°; C5-N6-C7-N8 -134°; S2-C5-C12-C13 -84°; hydrogen bond N11-H···O3 2.03 Å                                     12.6
4          H23-N1-S2-O3 -4°; N1-S2-C5-N6 166°; S2-C5-N6-C7 -171°; C5-N6-C7-N8 154°; S2-C5-C12-C13 100°; hydrogen bond N18-H···O22 2.06 Å                                    15.3
5          H23-N1-S2-O3 -2°; N1-S2-C5-N6 51°; S2-C5-N6-C7 -173°; C5-N6-C7-N8 132°; S2-C5-C12-C13 -81°; hydrogen bond N18-H···O22 2.09 Å                                     18.6

### NS(=O)(=O)[C@@]1(CS[C@@H]2CCCNCC2)CCOCS1

conformer  shape                                                                                                                             ΔE (kJ/mol)
1          H20-N1-S2-O3 -172°; N1-S2-C5-C6 72°; S2-C5-C6-S7 -67°; C5-C6-S7-C8 153°; C6-S7-C8-C9 -72°; S2 on C5 axial; C6 on C5 equatorial    0.0
2          H20-N1-S2-O3 130°; N1-S2-C5-C6 -65°; S2-C5-C6-S7 -173°; C5-C6-S7-C8 -161°; C6-S7-C8-C9 -54°; S2 on C5 axial; C6 on C5 equatorial  8.7
3          H20-N1-S2-O3 111°; N1-S2-C5-C6 59°; S2-C5-C6-S7 176°; C5-C6-S7-C8 97°; C6-S7-C8-C9 -170°; S2 on C5 axial; C6 on C5 equatorial     9.1
4          H20-N1-S2-O3 -110°; N1-S2-C5-C6 172°; S2-C5-C6-S7 75°; C5-C6-S7-C8 -98°; C6-S7-C8-C9 -72°; S2 on C5 equatorial; C6 on C5 axial    13.4
5          H20-N1-S2-O3 129°; N1-S2-C5-C6 -66°; S2-C5-C6-S7 -178°; C5-C6-S7-C8 -178°; C6-S7-C8-C9 -78°; S2 on C5 axial; C6 on C5 equatorial  16.9

### NS(=O)(=O)[C@@]1(CS[C@H]2CCCNCC2)CCOCS1

conformer  shape                                                                                                                            ΔE (kJ/mol)
1          H20-N1-S2-O3 -39°; N1-S2-C5-C6 176°; S2-C5-C6-S7 -180°; C5-C6-S7-C8 151°; C6-S7-C8-C9 64°; S2 on C5 equatorial; C6 on C5 axial   0.0
2          H20-N1-S2-O3 -19°; N1-S2-C5-C6 60°; S2-C5-C6-S7 -175°; C5-C6-S7-C8 -151°; C6-S7-C8-C9 -60°; S2 on C5 axial; C6 on C5 equatorial  4.2
3          H20-N1-S2-O3 -118°; N1-S2-C5-C6 177°; S2-C5-C6-S7 73°; C5-C6-S7-C8 159°; C6-S7-C8-C9 166°; S2 on C5 equatorial; C6 on C5 axial   4.5
4          H20-N1-S2-O3 96°; N1-S2-C5-C6 -85°; S2-C5-C6-S7 59°; C5-C6-S7-C8 91°; C6-S7-C8-C9 74°; S2 on C5 axial; C6 on C5 equatorial       4.7
5          H20-N1-S2-O3 148°; N1-S2-C5-C6 154°; S2-C5-C6-S7 68°; C5-C6-S7-C8 -148°; C6-S7-C8-C9 -61°; S2 on C5 axial; C6 on C5 equatorial   6.2